**Tautomers (calculated, isolated molecules, 298.15 K, from a machine-learned potential, ±2 kJ/mol)**

tautomer A	tautomer B	ΔH (A to B) (kJ/mol)	ΔG (A to B) (kJ/mol)
CSCN=C(O)OCCl	CSCNC(=O)OCCl	-76.8	-78.5
C=C(O)C1CCCC(C(=O)O)N1	CC(=O)C1CCCC(C(=O)O)N1	-45.9	-48.6
C=C(O)C1CCCC(=C(O)O)N1	CC(=O)C1CCCC(C(=O)O)N1	-138.5	-139.2
CC(=O)C1CCCC(=C(O)O)N1	CC(=O)C1CCCC(C(=O)O)N1	-92.5	-94.8
CC(O)=C1CCCC(=C(O)O)N1	CC(=O)C1CCCC(C(=O)O)N1	-149.5	-143.5
C=C(O)CC(O)c1ccc(C(F)(F)F)cc1	CC(=O)CC(O)c1ccc(C(F)(F)F)cc1	-53.3	-57.8
CC(O)=CC(O)c1ccc(C(F)(F)F)cc1	CC(=O)CC(O)c1ccc(C(F)(F)F)cc1	-45.6	-48.1
COCC(O)=CC(O)S	COCC(=O)CC(O)S	-33.6	-33.5
COC=C(O)CC(O)S	COCC(=O)CC(O)S	-26.1	-27.0